**Electron affinities of radicals, calculated (gas phase, 298.15 K, ±1.9 kJ/mol)**

radical: anion | electron affinity (kJ/mol)
CC(C)(Cl)CC([NH])=O: CC(C)(Cl)CC([NH-])=O | 308.2